Isomers, computed (isolated molecules, 298.15 K):

C9H11FO (±0.009 eV)

{"isomer": "FC/C=C/C=C\\C=C/[C@H]1CO1", "enthalpy_above_the_lowest_of_these_ev": 0.143}
{"isomer": "FC\\C=C/C=C/C=C/[C@H]1CO1", "enthalpy_above_the_lowest_of_these_ev": 0.075}
{"isomer": "FC/C=C/C=C/C=C\\[C@H]1CO1", "enthalpy_above_the_lowest_of_these_ev": 0.070}
{"isomer": "FC/C=C/C=C/C=C/[C@H]1CO1", "enthalpy_above_the_lowest_of_these_ev": 0.000}

C11H15N5O2 (±0.012 eV)

{"isomer": "CC(=O)[C@H](COc1nc(C#N)n[nH]1)[C@H]1CCCN1", "enthalpy_above_the_lowest_of_these_ev": 0.005}
{"isomer": "CC(=O)[C@H](COc1nc(C#N)n[nH]1)[C@@H]1CCCN1", "enthalpy_above_the_lowest_of_these_ev": 0.000}

C10H9F2NO2 (±0.011 eV)

{"isomer": "O=[N+]([O-])c1ccc(/C=C\\CC(F)F)cc1", "enthalpy_above_the_lowest_of_these_ev": 0.088}
{"isomer": "O=[N+]([O-])c1ccc(/C=C/CC(F)F)cc1", "enthalpy_above_the_lowest_of_these_ev": 0.000}

C8H18N4SSi (±0.03 eV)

{"isomer": "CN(C)c1sncc1[Si](C)(C)CNN", "enthalpy_above_the_lowest_of_these_ev": 2.417}
{"isomer": "CN(C)c1nc(CN[Si](C)(C)C)ns1", "enthalpy_above_the_lowest_of_these_ev": 0.000}

C8H13BrN2O (±0.02 eV)

{"isomer": "CC(C)(C)COc1n[nH]cc1Br", "enthalpy_above_the_lowest_of_these_ev": 0.136}
{"isomer": "CNCC(C)(C)c1nc(Br)co1", "enthalpy_above_the_lowest_of_these_ev": 0.000}

C5H7NO (±0.007 eV)

{"isomer": "C#CCC/N=C\\O", "enthalpy_above_the_lowest_of_these_ev": 0.136}
{"isomer": "C#CCC/N=C/O", "enthalpy_above_the_lowest_of_these_ev": 0.000}